**Computed conformers (gas phase, atoms numbered as in the SMILES, hydrogens last, machine-learned potential, ±0.1 kcal/mol)**

O=CCC(=O)OCF

conformer	shape	ΔE (kcal/mol)
1	O1-C2-C3-C4 -137°; C2-C3-C4-O5 -4°; C3-C4-O6-C7 177°; C4-O6-C7-F8 -83°	0.00
2	O1-C2-C3-C4 2°; C2-C3-C4-O5 -100°; C3-C4-O6-C7 -177°; C4-O6-C7-F8 -85°	0.05
3	O1-C2-C3-C4 -141°; C2-C3-C4-O5 -9°; C3-C4-O6-C7 -177°; C4-O6-C7-F8 84°	0.22
4	O1-C2-C3-C4 -133°; C2-C3-C4-O5 122°; C3-C4-O6-C7 176°; C4-O6-C7-F8 -82°	0.51
5	O1-C2-C3-C4 -134°; C2-C3-C4-O5 -140°; C3-C4-O6-C7 -178°; C4-O6-C7-F8 83°	0.82

O=CCC(=O)OCc1ccccc1

conformer	shape	ΔE (kcal/mol)
1	O1-C2-C3-C4 -139°; C2-C3-C4-O5 -13°; C3-C4-O6-C7 176°; C4-O6-C7-C8 -84°; O6-C7-C8-C9 -80°	0.00
2	O1-C2-C3-C4 -138°; C2-C3-C4-O5 2°; C3-C4-O6-C7 -177°; C4-O6-C7-C8 85°; O6-C7-C8-C9 81°	0.15
3	O1-C2-C3-C4 -136°; C2-C3-C4-O5 -139°; C3-C4-O6-C7 -177°; C4-O6-C7-C8 85°; O6-C7-C8-C9 -97°	0.55
4	O1-C2-C3-C4 -138°; C2-C3-C4-O5 -4°; C3-C4-O6-C7 -180°; C4-O6-C7-C8 179°; O6-C7-C8-C9 -84°	0.77
5	O1-C2-C3-C4 1°; C2-C3-C4-O5 -98°; C3-C4-O6-C7 -174°; C4-O6-C7-C8 175°; O6-C7-C8-C9 -79°	0.81